# Calculated bonds broken and formed (isolated molecules, 298.15 K, bond dissociation enthalpies in kJ/mol, machine-learned potential, ±2 kJ/mol)

OCc1cnc(Cl)nc1 + F → OCc1cnc(F)nc1 + Cl; broken C-Cl in OCc1cnc(Cl)nc1 391, F-H in F 570; formed C-F in OCc1cnc(F)nc1 542, Cl-H in Cl 431; ΔH 961 - 973 = -12 kJ/mol